**Geometry (computed, isolated molecules, Å, at the energy minimum)**

CS(=O)(=O)[C@@H]1CCC(=O)[C@@H](C(=O)O)C1, C8H12O5S:

Rotational constants (GHz): 1.107, 0.414, 0.354

26
CS(=O)(=O)[C@@H]1CCC(=O)[C@@H](C(=O)O)C1
C -1.0841 1.0223 -0.8954
H 1.6275 -0.8436 0.2160
C 0.6389 -2.6565 -1.7494
H 1.8323 1.1993 1.7018
H 0.6820 -3.2232 -2.6765
O -1.3776 -1.3536 -2.7242
C -0.0063 2.0601 1.1073
H 1.6384 -2.5094 -1.3527
C 0.8777 0.8310 1.3236
H -1.9286 1.1612 1.0849
H -0.0082 -3.1540 -1.0322
C -1.3174 1.7775 0.4181
H -0.5323 1.6565 -1.5924
C -0.2794 -0.2499 -0.6339
O 0.8926 -0.3740 -2.9731
C 1.0667 0.0670 0.0114
H -2.0360 0.7730 -1.3596
C 0.3006 -0.0691 2.3960
H -0.3663 -0.0079 4.1405
H 1.6496 0.6777 -0.6789
H -1.8340 2.7193 0.2513
O 0.3603 3.1663 1.4200
H -0.8541 -0.9369 -0.0088
O 0.1556 -1.2602 2.3032
O -0.0287 0.6273 3.4959
S -0.0692 -1.0999 -2.1927

CS(=O)(=O)[C@@H]1CCC(=O)[C@@H](C(N)=O)C1, C8H13NO4S:

Rotational constants (GHz): 1.147, 0.408, 0.346

27
CS(=O)(=O)[C@@H]1CCC(=O)[C@@H](C(N)=O)C1
H -0.9924 -2.2651 0.1472
N -3.0948 0.1943 1.6228
C -0.9494 -1.8146 -0.8510
H 0.2198 1.7857 0.2691
H -3.7523 0.0007 0.8885
C 0.8628 -0.2338 -0.1849
O -0.9633 0.7027 2.1912
O 2.6695 0.8877 -1.7145
H -1.2959 -2.5613 -1.5619
H 4.0302 1.5130 0.7298
H -2.1589 1.3931 -0.5582
O 3.3511 -1.0080 -0.2610
C 2.9674 1.3087 0.8372
C 0.4841 -1.3679 -1.1325
C -1.9450 -0.6826 -0.8321
H 0.8135 -0.5706 0.8531
C -1.8113 0.5071 1.3411
H 2.3946 2.2229 0.7194
S 2.5769 0.1828 -0.4666
O -3.0769 -0.8061 -1.2497
H 1.1659 -2.2069 -1.0103
C -0.0442 0.9703 -0.4017
H 2.7660 0.8327 1.7927
H 0.0839 1.3174 -1.4276
H 0.5753 -1.0162 -2.1622
H -3.3688 0.1014 2.5832
C -1.5078 0.6130 -0.1612

CS(=O)(=O)[C@@H]1CCC(=O)[C@H](C(N)=O)C1, C8H13NO4S:

Rotational constants (GHz): 1.089, 0.387, 0.316

27
CS(=O)(=O)[C@@H]1CCC(=O)[C@H](C(N)=O)C1
C -1.0881 -1.8109 -0.2693
H 1.3162 -0.4478 -0.2342
H -1.9187 -2.1538 1.6529
C -0.1393 0.7044 0.8374
O -1.0307 -2.9986 -0.5151
H -0.2312 -3.0551 -2.2603
H -1.4794 -0.0679 -1.3855
C -0.6106 -0.7080 -1.1984
C 0.4336 0.1544 -0.4607
H -0.9663 1.3920 0.6368
H -1.0330 -0.0095 2.6715
O 2.2444 0.8634 1.9055
H 0.5633 3.5682 0.4333
O 0.4043 2.2126 2.8910
C -0.0620 -1.0463 -2.5849
S 1.0681 1.6689 1.7410
H 0.4202 -2.5657 -3.8210
C -1.6340 -1.3004 1.0423
H 0.7329 0.9460 -1.1443
H 0.2600 -1.0226 2.0420
H 2.1554 3.6327 1.2326
H 1.9517 2.6371 -0.2315
N 0.0706 -2.3441 -2.9068
C -0.6059 -0.4206 1.7591
H -2.5304 -0.7111 0.8292
C 1.4669 3.0110 0.6648
O 0.2418 -0.1282 -3.3277

CS(=O)(=O)[C@@H]1CCC(=O)[C@@H](C=O)C1, C8H12O4S:

Rotational constants (GHz): 1.258, 0.483, 0.412

25
CS(=O)(=O)[C@@H]1CCC(=O)[C@@H](C=O)C1
O 2.8927 0.8263 -1.1532
O -1.6290 -1.6518 2.7943
C -1.6876 -0.5824 0.6638
H -2.4977 -1.2994 0.5111
C -1.0260 -0.9917 1.9807
H 0.2412 0.5925 2.5245
H 0.7109 2.1460 -2.3577
H -3.0890 0.7764 1.7241
H 0.7895 -0.9906 3.0716
C 0.9087 1.1666 -2.7841
O -2.1272 1.7470 0.2464
O 1.7736 -1.1868 -2.0860
H -0.5026 -1.5739 -0.8370
H 1.4666 -1.5620 0.7323
S 1.6977 0.1519 -1.5723
C -0.7372 -0.5543 -0.5302
C 1.2599 -0.5216 0.9918
C -2.3580 0.7591 0.8987
H 2.2132 -0.0387 1.1961
H -0.0019 0.6896 -3.1323
H -1.2429 -0.0604 -1.3593
H 0.3893 1.2108 0.0346
H 1.6261 1.2464 -3.5977
C 0.3626 -0.4552 2.2268
C 0.5672 0.1561 -0.1870

CS(=O)(=O)[C@@H]1CCC(=O)[C@H](C=O)C1, C8H12O4S:

Rotational constants (GHz): 1.050, 0.720, 0.552

25
CS(=O)(=O)[C@@H]1CCC(=O)[C@H](C=O)C1
H 1.2953 -0.8777 1.7369
H 1.2040 -1.1185 -2.5758
C 0.6368 -0.8778 0.8673
H -0.8756 0.1081 2.0471
C 0.8910 -1.4814 -1.5869
S -1.6918 0.3143 -0.1028
C 1.4701 -0.7133 -0.4010
C 1.8045 0.7099 -0.8314
H 1.0566 1.5629 1.9504
H 2.4482 -1.1858 -0.2588
H 0.4364 2.2745 -0.9445
H -3.3737 -1.1683 -0.6082
H 0.1499 -1.8523 0.8400
O -2.5948 1.3451 0.3212
H -1.8442 -2.0320 -0.2865
H -0.3470 2.4036 1.3148
O 2.6031 0.8680 -1.7277
H 1.8767 2.6598 -0.0287
O -1.1131 0.3846 -1.4205
C 0.3601 1.6016 1.1105
O 0.1921 -2.4540 -1.4516
C 1.1189 1.8933 -0.1846
C -0.3621 0.2531 1.0948
C -2.5095 -1.2408 0.0486
H -2.8320 -1.3770 1.0774

CS(=O)(=O)[C@@H]1CCC(=O)[C@@H](CN)C1, C8H15NO3S:

Rotational constants (GHz): 1.348, 0.483, 0.420

28
CS(=O)(=O)[C@@H]1CCC(=O)[C@@H](CN)C1
H -1.4555 0.6093 0.5471
H 2.4711 0.5763 -0.3162
C -1.7999 1.3451 -1.4410
H -0.8288 -1.2104 -0.9475
C 1.1439 1.5131 1.0973
H -1.6737 1.7924 -3.4317
C 0.9912 -0.8585 0.1839
C -0.1085 -0.4079 -0.7754
O 0.0209 3.0813 -0.3074
H 0.4918 -3.7647 0.5700
H -1.1281 -3.0025 0.3949
H 2.6345 -0.0432 1.3215
H -0.6376 -3.7195 1.9494
C 1.9135 0.2955 0.5799
C -0.2929 -3.1960 1.0606
O 1.5042 -1.9869 2.4831
S 0.3723 -1.6706 1.6596
H 1.5935 -1.6397 -0.2862
H -2.3926 2.1763 -1.0498
N -1.0475 1.6922 -2.6456
C -0.8670 0.8550 -0.3420
C 0.0939 1.9415 0.1036
H 1.8132 2.3509 1.2781
H 0.6385 1.2572 2.0313
O -0.7156 -0.9112 2.2150
H -0.6030 2.5896 -2.5020
H 0.3585 -0.2020 -1.7397
H -2.4902 0.5375 -1.6904